**Calculated conformers (gas phase, atoms numbered as in the SMILES, hydrogens last, ±0.004 eV)**

**C=Cc1cccc(/C=C\[C@@H]2CC[C@@H]3OCCCC[C@@]23N)c1**

conformer: shape, relative energy (eV)
1: C1-C2-C3-C4 172°; C6-C7-C8-C9 130°; C8-C9-C10-C11 -117°; C18-C19-N20-H44 -76°, 0.000
2: C1-C2-C3-C4 8°; C6-C7-C8-C9 -132°; C8-C9-C10-C11 -121°; C18-C19-N20-H44 -78°, 0.002
3: C1-C2-C3-C4 3°; C6-C7-C8-C9 47°; C8-C9-C10-C11 -120°; C18-C19-N20-H44 -79°, 0.006
4: C1-C2-C3-C4 -12°; C6-C7-C8-C9 49°; C8-C9-C10-C11 -125°; C18-C19-N20-H44 -79°, 0.007
5: C1-C2-C3-C4 -173°; C6-C7-C8-C9 54°; C8-C9-C10-C11 -128°; C18-C19-N20-H44 -81°, 0.080

**C=Cc1cccc(/C=C\[C@@H]2CC[C@@H]3OCCCC[C@]23N)c1**

1: C1-C2-C3-C4 -171°; C6-C7-C8-C9 42°; C8-C9-C10-C11 -110°; C18-C19-N20-H44 -59°, 0.000
2: C1-C2-C3-C4 -3°; C6-C7-C8-C9 62°; C8-C9-C10-C11 -145°; C18-C19-N20-H44 -69°, 0.046
3: C1-C2-C3-C4 10°; C6-C7-C8-C9 -128°; C8-C9-C10-C11 -142°; C18-C19-N20-H44 -175°, 0.047
4: C1-C2-C3-C4 176°; C6-C7-C8-C9 55°; C8-C9-C10-C11 -142°; C18-C19-N20-H44 -59°, 0.053
5: C1-C2-C3-C4 175°; C6-C7-C8-C9 -42°; C8-C9-C10-C11 -120°; C18-C19-N20-H44 -58°, 0.076